Bond dissociation enthalpies of C1CCC2CNC2NC1, calculated (isolated molecules, 298.15 K, ±2 kJ/mol):

bond: radicals formed; bond dissociation enthalpy (kJ/mol)
C-H: [CH]1CCC2CNC2NC1 + [H] (hydrogen atom); 417.7
C-H: [CH]1CCNC2NCC2C1 + [H] (hydrogen atom); 409.3
C-H: [CH]1CCCNC2NCC12 + [H] (hydrogen atom); 406.4
C-H: C1CC[C]2CNC2NC1 + [H] (hydrogen atom); 406.6
C-H: [CH]1NC2NCCCCC12 + [H] (hydrogen atom); 393.6
N-H: C1CCC2C[N]C2NC1 + [H] (hydrogen atom); 398.7
C-H: C1CCC2CN[C]2NC1 + [H] (hydrogen atom); 388.6
N-H: C1CCC2CNC2[N]C1 + [H] (hydrogen atom); 395.1
C-H: [CH]1CCCC2CNC2N1 + [H] (hydrogen atom); 390.9